Geometry and vibrations, computed (isolated molecules, Å, at the energy minimum):

CNc1ccc(/C=C\Cc2cnc(NO)c(C=O)n2)cc1, C15H16N4O2:

Harmonic vibrations (cm^-1): 21, 30, 50, 58, 81, 104, 139, 146, 160, 171, 198, 204, 211, 231, 263, 282, 320, 370, 378, 393, 398, 413, 416, 426, 470, 473, 515, 536, 540, 572, 599, 621, 650, 670, 698, 724, 749, 776, 787, 820, 826, 838, 863, 875, 921, 951, 955, 970, 979, 992, 1015, 1020, 1029, 1057, 1084, 1127, 1156, 1171, 1181, 1198, 1207, 1225, 1248, 1255, 1300, 1307, 1327, 1337, 1351, 1367, 1376, 1389, 1431, 1438, 1445, 1470, 1477, 1498, 1499, 1512, 1532, 1563, 1567, 1585, 1620, 1634, 1662, 1684, 1715, 2998, 3009, 3028, 3070, 3087, 3136, 3139, 3161, 3161, 3169, 3183, 3187, 3208, 3570, 3608, 3617
Zero-point energy: 8.011 eV
Entropy at 298.15 K (vibrations below 60 cm^-1 counted as 60): 588.9 J/(mol K)
Rotational constants (GHz): 0.392, 0.336, 0.232

37
CNc1ccc(/C=C\Cc2cnc(NO)c(C=O)n2)cc1 C15H16N4O2
O -0.550 -1.355 -3.160
N 2.733 -1.422 -0.866
H 3.318 -2.715 -2.369
H 2.311 1.013 0.033
H -1.091 -1.626 -2.397
C -0.998 0.052 3.157
C -1.918 1.023 3.048
N -1.147 2.324 -0.269
O 0.647 2.466 -3.286
H -1.039 -0.555 4.055
C 1.710 0.258 0.526
N -1.655 -0.301 -1.061
C 0.825 0.625 1.522
H 1.607 -2.872 -1.934
N -0.569 0.043 -3.045
H -1.686 2.925 2.062
C 1.841 -1.084 0.138
H 0.202 3.791 -1.817
C 0.095 2.784 -2.246
C -0.965 0.539 -1.850
C 1.087 -2.046 0.818
C -1.799 1.488 0.530
H 2.964 -0.652 -1.470
H 1.173 -3.090 0.557
H -2.585 1.150 3.892
H -0.372 -2.424 2.332
H 2.875 -3.509 -0.867
H -3.259 2.191 1.908
C 0.033 -0.326 2.177
C 0.213 -1.664 1.829
H 0.735 1.669 1.792
H -2.597 -0.506 0.750
C -2.062 0.178 0.103
C 2.613 -2.696 -1.542
C -0.722 1.872 -1.451
C -2.188 1.968 1.901
H 0.218 0.484 -3.500

CNc1ccc(/C=N\OCC(=O)c2ccc3ccccc3c2)s1, C18H16N2O2S:

Harmonic vibrations (cm^-1): 23, 33, 40, 63, 66, 89, 92, 117, 130, 134, 152, 190, 196, 206, 247, 279, 290, 293, 340, 373, 396, 400, 447, 476, 483, 491, 496, 521, 560, 584, 595, 599, 613, 627, 657, 674, 692, 707, 750, 762, 778, 781, 784, 814, 839, 874, 877, 882, 916, 917, 930, 966, 974, 995, 999, 1005, 1038, 1046, 1071, 1083, 1130, 1146, 1149, 1160, 1160, 1170, 1214, 1233, 1241, 1259, 1261, 1292, 1311, 1317, 1330, 1360, 1378, 1388, 1398, 1425, 1452, 1471, 1482, 1496, 1504, 1505, 1513, 1529, 1547, 1583, 1621, 1642, 1654, 1677, 1740, 3012, 3018, 3088, 3120, 3140, 3172, 3174, 3178, 3179, 3192, 3195, 3201, 3205, 3210, 3219, 3609
Zero-point energy: 8.251 eV
Entropy at 298.15 K (vibrations below 60 cm^-1 counted as 60): 618.9 J/(mol K)
Rotational constants (GHz): 0.291, 0.242, 0.156

39
CNc1ccc(/C=N\OCC(=O)c2ccc3ccccc3c2)s1 C18H16N2O2S
H -4.711 -1.256 -1.008
C -1.094 1.120 -2.525
H 3.301 -2.251 -1.741
O -1.458 0.285 4.354
C 0.924 0.835 2.961
C 1.539 -0.892 0.835
H 0.309 1.814 -3.768
H 1.146 -2.486 -0.565
H -3.385 -0.689 3.163
C -0.014 -0.143 2.541
C 3.061 -1.603 -0.909
N 0.039 1.853 -2.800
C 1.864 -1.738 -0.254
H 4.402 0.974 0.863
C 2.465 0.102 1.242
C -2.480 -0.955 2.621
H -2.325 -2.036 2.691
H 4.929 -0.521 -1.022
C -2.101 0.764 -3.398
H -0.415 -1.732 1.167
H 2.840 1.709 2.636
C 3.987 -0.617 -0.501
N -3.743 -1.123 0.716
H -4.013 -0.317 -3.251
C 3.695 0.217 0.549
H 0.657 1.478 3.787
H 1.526 0.822 -1.672
C -3.821 -0.853 -0.540
C 2.127 0.957 2.324
C -3.132 0.057 -2.750
H 1.945 2.451 -2.245
H 0.819 2.253 -0.907
C -1.314 -0.219 3.259
S -1.416 0.582 -0.918
C 0.296 -0.991 1.505
H -2.092 1.012 -4.448
C 1.143 1.830 -1.857
C -2.924 -0.129 -1.400
O -2.576 -0.560 1.262

CNc1ccc(/C=N\c2cccc(CN)c2)cc1C#N, C16H16N4:

Harmonic vibrations (cm^-1): 15, 30, 37, 44, 54, 88, 104, 126, 148, 160, 182, 216, 224, 255, 280, 316, 335, 343, 376, 401, 406, 448, 460, 485, 503, 511, 538, 555, 597, 631, 652, 695, 717, 735, 749, 755, 798, 826, 831, 876, 897, 903, 915, 932, 955, 968, 974, 982, 990, 1015, 1090, 1092, 1100, 1132, 1153, 1161, 1162, 1176, 1180, 1202, 1236, 1268, 1304, 1310, 1328, 1338, 1364, 1369, 1388, 1423, 1456, 1471, 1477, 1495, 1498, 1498, 1518, 1533, 1577, 1624, 1630, 1643, 1655, 1665, 1685, 2265, 3022, 3053, 3079, 3097, 3102, 3151, 3162, 3174, 3174, 3191, 3206, 3215, 3218, 3481, 3563, 3638
Zero-point energy: 7.936 eV
Entropy at 298.15 K (vibrations below 60 cm^-1 counted as 60): 586.8 J/(mol K)
Rotational constants (GHz): 0.518, 0.249, 0.203

36
CNc1ccc(/C=N\c2cccc(CN)c2)cc1C#N C16H16N4
C -0.786 -2.507 1.097
C -1.162 -0.856 -1.324
H -0.524 3.495 -4.197
H 2.942 -1.015 3.236
C 2.512 -1.011 2.235
C -1.552 -2.428 2.258
H -1.003 -1.156 -3.440
C 0.306 3.575 -3.494
H -2.580 -2.763 2.237
H 0.756 -1.046 4.327
C -0.718 1.411 -0.606
H 0.042 3.725 -1.400
N 2.593 0.358 1.717
C -0.598 2.376 0.440
C 0.330 -1.466 3.425
H -0.360 1.137 -3.971
C -0.432 1.825 -1.930
H -1.286 -0.153 0.716
H -1.589 -1.830 4.313
C -1.488 -2.280 -1.116
N -0.458 3.210 1.235
H 1.155 3.017 -3.892
C -0.553 0.864 -2.945
C 0.553 -2.117 1.124
N -0.070 3.107 -2.183
H 2.012 0.970 2.280
H 1.144 -2.203 0.220
H 2.198 0.388 0.785
H -1.879 -2.777 -2.002
N -1.366 -3.019 -0.082
H 3.145 -1.640 1.609
H 0.587 4.621 -3.417
C 1.114 -1.574 2.276
C -1.077 0.102 -0.312
C -0.918 -0.435 -2.636
C -0.991 -1.902 3.416